**Bond dissociation enthalpy by substituent (computed, isolated molecules, 298.15 K, ±0.5 kcal/mol)**

| substituent | molecule | product | bond dissociation enthalpy (kcal/mol) |
| --- | --- | --- | --- |
| cyclopropyl | OOc1cccc(CC2CC2)c1 | OOc1[c]ccc(CC2CC2)c1 + [H] | 114.5 |
| H | Cc1cccc(OO)c1 | Cc1cc[c]c(OO)c1 + [H] | 114.6 |
| bromo | OOc1cccc(CBr)c1 | OOc1[c]ccc(CBr)c1 + [H] | 114.8 |
| acetyl | CC(=O)Cc1cccc(OO)c1 | CC(=O)Cc1cc[c]c(OO)c1 + [H] | 114.9 |
| methoxy | COCc1cccc(OO)c1 | COCc1cc[c]c(OO)c1 + [H] | 114.9 |
| carboxy | O=C(O)Cc1cccc(OO)c1 | O=C(O)Cc1cc[c]c(OO)c1 + [H] | 115.0 |
| methoxycarbonyl | COC(=O)Cc1cccc(OO)c1 | COC(=O)Cc1cc[c]c(OO)c1 + [H] | 115.0 |
| methylsulfonyl | CS(=O)(=O)Cc1cccc(OO)c1 | CS(=O)(=O)Cc1cc[c]c(OO)c1 + [H] | 115.2 |

| substituent | molecule | product | bond dissociation enthalpy (kcal/mol) |
| --- | --- | --- | --- |
| mercapto | SCOc1cccc(S)c1 | SCOc1[c]ccc(S)c1 + [H] | 112.5 |
| methylthio | CSCOc1cccc(S)c1 | CSCOc1[c]ccc(S)c1 + [H] | 112.7 |
| carboxy | O=C(O)COc1cccc(S)c1 | O=C(O)COc1[c]ccc(S)c1 + [H] | 112.8 |
| methoxycarbonyl | COC(=O)COc1cccc(S)c1 | COC(=O)COc1[c]ccc(S)c1 + [H] | 113.2 |
| formyl | O=CCOc1cccc(S)c1 | O=CCOc1[c]ccc(S)c1 + [H] | 113.2 |
| benzyl | Sc1cccc(OCCc2ccccc2)c1 | Sc1cc[c]c(OCCc2ccccc2)c1 + [H] | 113.3 |
| tert-butyl | CC(C)(C)COc1cccc(S)c1 | CC(C)(C)COc1[c]ccc(S)c1 + [H] | 113.4 |
| aminomethyl | NCCOc1cccc(S)c1 | NCCOc1[c]ccc(S)c1 + [H] | 113.4 |
| acetyl | CC(=O)COc1cccc(S)c1 | CC(=O)COc1[c]ccc(S)c1 + [H] | 113.5 |
| acetoxy | CC(=O)OCOc1cccc(S)c1 | CC(=O)OCOc1[c]ccc(S)c1 + [H] | 113.8 |
| methylsulfonyl | CS(=O)(=O)COc1cccc(S)c1 | CS(=O)(=O)COc1[c]ccc(S)c1 + [H] | 114.0 |
| methoxy | COCOc1cccc(S)c1 | COCOc1[c]ccc(S)c1 + [H] | 114.0 |

| substituent | molecule | product | bond dissociation enthalpy (kcal/mol) |
| --- | --- | --- | --- |
| mercapto | SC[SiH2]Br | SC[SiH]Br + [H] | 91.4 |
| 4-nitrophenyl | O=[N+]([O-])c1ccc(C[SiH2]Br)cc1 | O=[N+]([O-])c1ccc(C[SiH]Br)cc1 + [H] | 91.4 |
| 4-chlorophenyl | Clc1ccc(C[SiH2]Br)cc1 | Clc1ccc(C[SiH]Br)cc1 + [H] | 91.5 |
| propargyl | C#CCC[SiH2]Br | C#CCC[SiH]Br + [H] | 91.7 |
| carbamoyl | NC(=O)C[SiH2]Br | NC(=O)C[SiH]Br + [H] | 91.8 |
| H | C[SiH2]Br | C[SiH]Br + [H] | 92.1 |
| trifluoromethoxy | FC(F)(F)OC[SiH2]Br | FC(F)(F)OC[SiH]Br + [H] | 92.3 |
| methylsulfonyl | CS(=O)(=O)C[SiH2]Br | CS(=O)(=O)C[SiH]Br + [H] | 92.3 |